# Conformers (computed, gas phase, atoms numbered as in the SMILES, hydrogens last, from a machine-learned potential, ±0.4 kJ/mol)

## COc1ccc(C[C@H](F)C(N)=O)cc1

| conformer | shape | ΔE (kJ/mol) |
| --- | --- | --- |
| 1 | C1-O2-C3-C4 180°; C5-C6-C7-C8 -85°; C6-C7-C8-F9 64°; C7-C8-C10-N11 119°; C8-C10-N11-H23 -176° | 0.0 |
| 2 | C1-O2-C3-C4 -1°; C5-C6-C7-C8 -86°; C6-C7-C8-F9 64°; C7-C8-C10-N11 118°; C8-C10-N11-H23 -6° | 0.4 |
| 3 | C1-O2-C3-C4 179°; C5-C6-C7-C8 -91°; C6-C7-C8-F9 -66°; C7-C8-C10-N11 116°; C8-C10-N11-H23 6° | 4.8 |
| 4 | C1-O2-C3-C4 -1°; C5-C6-C7-C8 -98°; C6-C7-C8-F9 -66°; C7-C8-C10-N11 117°; C8-C10-N11-H23 178° | 4.8 |

## COc1ccc(C[C@H](F)[C@H]2CO2)cc1

| conformer | shape | ΔE (kJ/mol) |
| --- | --- | --- |
| 1 | C1-O2-C3-C4 1°; C5-C6-C7-C8 -82°; C6-C7-C8-F9 66°; C7-C8-C10-C11 -140° | 0.0 |
| 2 | C1-O2-C3-C4 -179°; C5-C6-C7-C8 -80°; C6-C7-C8-F9 66°; C7-C8-C10-C11 -142° | 0.0 |
| 3 | C1-O2-C3-C4 179°; C5-C6-C7-C8 -92°; C6-C7-C8-F9 -66°; C7-C8-C10-C11 -146° | 1.6 |
| 4 | C1-O2-C3-C4 179°; C5-C6-C7-C8 81°; C6-C7-C8-F9 -66°; C7-C8-C10-C11 -147° | 1.7 |
| 5 | C1-O2-C3-C4 1°; C5-C6-C7-C8 105°; C6-C7-C8-F9 69°; C7-C8-C10-C11 103° | 3.8 |

## COc1ccc(C[C@H](N)F)cc1

| conformer | shape | ΔE (kJ/mol) |
| --- | --- | --- |
| 1 | C1-O2-C3-C4 179°; C5-C6-C7-C8 -97°; C6-C7-C8-N9 53°; C7-C8-N9-H21 -179° | 0.0 |
| 2 | C1-O2-C3-C4 2°; C5-C6-C7-C8 -81°; C6-C7-C8-N9 -176°; C7-C8-N9-H21 -179° | 5.0 |
| 3 | C1-O2-C3-C4 0°; C5-C6-C7-C8 -104°; C6-C7-C8-N9 -76°; C7-C8-N9-H21 177° | 5.8 |
| 4 | C1-O2-C3-C4 -180°; C5-C6-C7-C8 -103°; C6-C7-C8-N9 -76°; C7-C8-N9-H21 178° | 6.1 |
| 5 | C1-O2-C3-C4 -1°; C5-C6-C7-C8 102°; C6-C7-C8-N9 -66°; C7-C8-N9-H21 41° | 16.6 |

## CP(C)[C@H](F)CBr

| conformer | shape | ΔE (kJ/mol) |
| --- | --- | --- |
| 1 | C1-P2-C4-F5 -52°; P2-C4-C6-Br7 -172° | 0.0 |
| 2 | C1-P2-C4-F5 -50°; P2-C4-C6-Br7 -67° | 3.4 |
| 3 | C1-P2-C4-F5 -162°; P2-C4-C6-Br7 -175° | 4.8 |
| 4 | C1-P2-C4-F5 -63°; P2-C4-C6-Br7 62° | 5.0 |
| 5 | C1-P2-C4-F5 82°; P2-C4-C6-Br7 -172° | 9.8 |

## CP(C)[C@H](F)CC1CCC1

| conformer | shape | ΔE (kJ/mol) |
| --- | --- | --- |
| 1 | C1-P2-C4-F5 52°; P2-C4-C6-C7 -174°; C4-C6-C7-C8 173° | 0.0 |
| 2 | C1-P2-C4-F5 -49°; P2-C4-C6-C7 -173°; C4-C6-C7-C8 -72° | 2.1 |
| 3 | C1-P2-C4-F5 -48°; P2-C4-C6-C7 -63°; C4-C6-C7-C8 -174° | 3.8 |
| 4 | C1-P2-C4-F5 -166°; P2-C4-C6-C7 -178°; C4-C6-C7-C8 68° | 5.1 |
| 5 | C1-P2-C4-F5 -52°; P2-C4-C6-C7 -71°; C4-C6-C7-C8 -173° | 6.0 |

## CP(C)[C@H](F)CCC#N

| conformer | shape | ΔE (kJ/mol) |
| --- | --- | --- |
| 1 | C1-P2-C4-F5 49°; P2-C4-C6-C7 -179°; C4-C6-C7-C8 180° | 0.0 |
| 2 | C1-P2-C4-F5 -54°; P2-C4-C6-C7 -66°; C4-C6-C7-C8 -60° | 1.8 |
| 3 | C1-P2-C4-F5 -166°; P2-C4-C6-C7 -180°; C4-C6-C7-C8 64° | 1.9 |
| 4 | C1-P2-C4-F5 -53°; P2-C4-C6-C7 -66°; C4-C6-C7-C8 -178° | 3.9 |
| 5 | C1-P2-C4-F5 -67°; P2-C4-C6-C7 177°; C4-C6-C7-C8 180° | 5.3 |